Computed heats of reaction (gas phase, 298.15 K, ±0.02 to 0.05 eV)

reaction	ΔH (eV)
CC#CC1CNC1=O + chlorine (ClCl) = CC#CC1C(=O)NC1Cl + hydrogen chloride (Cl)	-1.348
CC#CC1CNC1=O + methane (C) = C#CC1CNC1=O + ethane (CC)	0.318
CC#CC1CNC1=O + methane (C) = propyne (C#CC) + CC1CNC1=O	0.177
CC#CC1CNC1=O + chlorine (ClCl) = O=C1NCC1C#CCCl + hydrogen chloride (Cl)	-1.043
CC#CC1CNC1=O + hydrogen ([H][H]) = CC=CC1CNC1=O	-1.725
CN(C)c1ccncc1F + nitric acid (O[N+](=O)[O-]) = CN(C)c1c(F)cncc1[N+](=O)[O-] + water (O)	-0.977
CN(C)c1ccncc1F + chlorine (ClCl) = CN(CCl)c1ccncc1F + hydrogen chloride (Cl)	-1.408
CN(C)c1ccncc1F + chlorine (ClCl) = CN(C)c1ccnc(Cl)c1F + hydrogen chloride (Cl)	-1.156
CN(C)c1ccncc1F + nitric acid (O[N+](=O)[O-]) = CN(C)c1ccnc([N+](=O)[O-])c1F + water (O)	-1.037
CN(C)c1ccncc1F + chlorine (ClCl) = CN(C)c1cc(Cl)ncc1F + hydrogen chloride (Cl)	-1.324
FC(F)(F)Oc1cccc(Cc2nncs2)c1 + chlorine (ClCl) = FC(F)(F)Oc1cccc(Cc2nncs2)c1Cl + hydrogen chloride (Cl)	-1.174
FC(F)(F)Oc1cccc(Cc2nncs2)c1 + nitric acid (O[N+](=O)[O-]) = O=[N+]([O-])c1ccc(OC(F)(F)F)cc1Cc1nncs1 + water (O)	-1.176
FC(F)(F)Oc1cccc(Cc2nncs2)c1 + methane (C) = Cc1cccc(OC(F)(F)F)c1 + Cc1nncs1	0.098
FC(F)(F)Oc1cccc(Cc2nncs2)c1 + nitric acid (O[N+](=O)[O-]) = O=[N+]([O-])c1ccc(Cc2nncs2)cc1OC(F)(F)F + water (O)	-0.969
FC(F)(F)Oc1cccc(Cc2nncs2)c1 + chlorine (ClCl) = FC(F)(F)Oc1cccc(C(Cl)c2nncs2)c1 + hydrogen chloride (Cl)	-1.104
FC(F)(F)Oc1cccc(Cc2nncs2)c1 + chlorine (ClCl) = FC(F)(F)Oc1cc(Cl)cc(Cc2nncs2)c1 + hydrogen chloride (Cl)	-1.217